## Isomers, computed (isolated molecules, 298.15 K, ±0.01 eV)

### C11H15NO

{"isomer": "N#CC[C@@H]1CC[C@@H](C2CCC2)C1=O", "enthalpy_above_the_lowest_of_these_ev": 0.012}
{"isomer": "N#CC[C@@H]1CC[C@H](C2CCC2)C1=O", "enthalpy_above_the_lowest_of_these_ev": 0.000}

### C7H9F3O2

{"isomer": "C=CO[C@@H](C)/C=C/OC(F)(F)F", "enthalpy_above_the_lowest_of_these_ev": 0.036}
{"isomer": "C=CO[C@@H](C)/C=C\\OC(F)(F)F", "enthalpy_above_the_lowest_of_these_ev": 0.000}